Calculated electron affinities of radicals (gas phase, 298.15 K, ±0.03 eV):

radical: anion | electron affinity (eV)
C=Cc1cc(-c2ccccc2)ccc1C([O])=O: C=Cc1cc(-c2ccccc2)ccc1C(=O)[O-] | 3.694
c1cc(CCCC2CCC[N]2)ncn1: c1cc(CCCC2CCC[N-]2)ncn1 | 1.239